Calculated acidities (isolated molecules, 298.15 K, ±2 kJ/mol)

Fc1cnnc(S)c1:

ion formed: atom; deprotonation enthalpy (kJ/mol)
- Fc1cnnc([S-])c1: S; 1379.3

CC(=O)Oc1cccc(S(=O)(=O)NCC#N)c1:

- CC(=O)Oc1cccc(S(=O)(=O)[N-]CC#N)c1: N; 1371.4
- [CH2-]C(=O)Oc1cccc(S(=O)(=O)NCC#N)c1: C; 1463.1
- CC(=O)Oc1cccc(S(=O)(=O)N[CH-]C#N)c1: C; 1472.1

ON=C(CC(F)F)c1ccncc1:

- [O-]N=C(CC(F)F)c1ccncc1: O; 1411.1

CP(C)CC(=O)SCCC(=O)O:

- CP(C)CC(=O)SCCC(=O)[O-]: O; 1407.5
- CP(C)[CH-]C(=O)SCCC(=O)O: C; 1451.6
- CP(C)CC(=O)SC[CH-]C(=O)O: C; 1489.9

CS(=O)(=O)CCC(Cl)c1ccccc1:

- CS(=O)(=O)[CH-]CC(Cl)c1ccccc1: C; 1501.8
- [CH2-]S(=O)(=O)CCC(Cl)c1ccccc1: C; 1503.8